Vibrations, calculated (gas phase, harmonic)

CP(C)[C@H]1CCC[C@H]1CCCc1cnsn1, C12H21N2PS:

Vibrational wavenumbers, cm⁻¹: 23, 33, 50, 76, 90, 100, 120, 130, 189, 190, 202, 218, 222, 235, 251, 282, 303, 327, 372, 417, 492, 531, 597, 608, 640, 663, 691, 722, 730, 757, 796, 815, 827, 828, 847, 857, 873, 884, 911, 917, 926, 941, 954, 965, 978, 1012, 1020, 1039, 1048, 1080, 1092, 1118, 1165, 1173, 1200, 1237, 1242, 1252, 1269, 1286, 1301, 1312, 1316, 1323, 1330, 1331, 1336, 1340, 1360, 1380, 1387, 1393, 1415, 1467, 1468, 1476, 1482, 1483, 1486, 1497, 1500, 1504, 1520, 1534, 2988, 3013, 3020, 3022, 3029, 3032, 3038, 3040, 3045, 3056, 3063, 3076, 3089, 3092, 3096, 3108, 3109, 3115, 3125, 3129, 3199
Zero-point energy: 199.0 kcal/mol
Entropy at 298.15 K (vibrations below 60 cm^-1 counted as 60): 562.0 J/(mol K)
Rotational constants (GHz): 0.613, 0.243, 0.224

CS[C@@H]1CC[C@@H](P(C)C)CC1, C9H19PS:

Vibrational wavenumbers, cm⁻¹: 44, 55, 68, 116, 149, 175, 190, 202, 217, 221, 228, 272, 280, 310, 339, 395, 444, 459, 472, 688, 726, 735, 748, 794, 798, 825, 869, 871, 906, 911, 923, 964, 965, 974, 997, 1027, 1047, 1074, 1102, 1118, 1162, 1192, 1238, 1244, 1301, 1305, 1311, 1316, 1329, 1337, 1358, 1374, 1376, 1381, 1395, 1466, 1471, 1476, 1477, 1484, 1486, 1489, 1493, 1496, 1503, 2981, 3011, 3015, 3018, 3022, 3023, 3025, 3032, 3042, 3076, 3078, 3083, 3086, 3110, 3110, 3128, 3130, 3131, 3143
Zero-point energy: 166.4 kcal/mol
Entropy at 298.15 K (vibrations below 60 cm^-1 counted as 60): 491.6 J/(mol K)
Rotational constants (GHz): 2.199, 0.345, 0.315

CC#C[C@H](C#N)Cc1ccc(F)cc1, C12H10FN:

Vibrational wavenumbers, cm⁻¹: 14, 26, 47, 69, 82, 116, 155, 201, 258, 292, 328, 371, 378, 421, 427, 455, 472, 519, 532, 645, 653, 709, 733, 810, 829, 843, 854, 891, 957, 973, 976, 1026, 1036, 1056, 1058, 1115, 1164, 1180, 1226, 1234, 1245, 1267, 1321, 1335, 1361, 1377, 1420, 1452, 1489, 1491, 1491, 1555, 1644, 1661, 2295, 2328, 3050, 3052, 3061, 3113, 3128, 3131, 3185, 3189, 3215, 3219
Zero-point energy: 116.1 kcal/mol
Entropy at 298.15 K (vibrations below 60 cm^-1 counted as 60): 490.2 J/(mol K)
Rotational constants (GHz): 0.902, 0.471, 0.369

CC(=O)NC(=O)CC(=O)CC#N, C7H8N2O3:

Vibrational wavenumbers, cm⁻¹: 30, 41, 70, 79, 104, 126, 131, 162, 230, 306, 348, 358, 417, 450, 497, 528, 572, 607, 648, 669, 700, 816, 875, 899, 969, 982, 1014, 1023, 1065, 1145, 1188, 1232, 1250, 1301, 1317, 1372, 1404, 1445, 1454, 1472, 1494, 1514, 1771, 1790, 1799, 2300, 3055, 3068, 3073, 3129, 3132, 3140, 3180, 3603
Zero-point energy: 93.4 kcal/mol
Entropy at 298.15 K (vibrations below 60 cm^-1 counted as 60): 471.8 J/(mol K)
Rotational constants (GHz): 1.433, 0.624, 0.526